Calculated enthalpies of isomers (isolated molecules, 298.15 K)

**C8H9F2NO3Si (±3 kJ/mol)**

isomer,enthalpy above the lowest of these (kJ/mol)
O=[N+]([O-])c1ccc([SiH2]OCC(F)F)cc1,0
O=[N+]([O-])c1ccc(CO[SiH2]C(F)F)cc1,42

**C10H17F3OS (±1 kJ/mol)**

isomer,enthalpy above the lowest of these (kJ/mol)
CO[C@@H](C)[C@@H](C)[C@H]1CCS[C@H]1C(F)(F)F,6
CO[C@@H](C)[C@@H](C)[C@H]1CCS[C@@H]1C(F)(F)F,0
CO[C@@H](C)[C@@H](C)[C@@H]1CCS[C@@H]1C(F)(F)F,7
CO[C@@H](C)[C@@H](C)[C@@H]1CCS[C@H]1C(F)(F)F,0

**C9H15NO3 (±1 kJ/mol)**

isomer,enthalpy above the lowest of these (kJ/mol)
C=C[C@@H](O/C=C/C(=O)OC)N(C)C,0
C=C[C@@H](O/C=C\C(=O)OC)N(C)C,10

**C6H9NO5 (±2 kJ/mol)**

isomer,enthalpy above the lowest of these (kJ/mol)
C[C@@H](CC=O)OC(=O)C[N+](=O)[O-],412
CC(=O)CN(CC(=O)O)C(=O)O,30
C=C(C)COC(=O)OC[N+](=O)[O-],439
CC(=O)OC[C@@H](C(N)=O)C(=O)O,0

**C15H16O2 (±1.1 kJ/mol)**

isomer,enthalpy above the lowest of these (kJ/mol)
O[C@@H](Cc1ccccc1)[C@@H](O)c1ccccc1,0
O[C@H](Cc1ccccc1)[C@@H](O)c1ccccc1,0

**C7H10FNO2 (±0.9 kJ/mol)**

isomer,enthalpy above the lowest of these (kJ/mol)
NC(=O)[C@@H]1CC[C@H](CF)C1=O,2
NC(=O)[C@@H]1CC[C@@H](CF)C1=O,0

**C11H10ClNO (±3 kJ/mol)**

isomer,enthalpy above the lowest of these (kJ/mol)
CC(=O)NC1=C[C@@H]1c1ccc(Cl)cc1,162
CCc1cc(-c2ccc(Cl)cc2)no1,92
OCc1ccc(-c2ccc(Cl)cc2)[nH]1,0
CC(=O)[C@@H](C#N)Cc1ccc(Cl)cc1,5
N#Cc1ccc(CC(=O)CCCl)cc1,4

**C6H8N2O4 (±0.9 kJ/mol)**

isomer,enthalpy above the lowest of these (kJ/mol)
C#CON[C@@H]1[C@H](C(=O)O)[C@@]1(N)O,12
C#CON[C@@H]1[C@@H](C(=O)O)[C@@]1(N)O,0
C#CON[C@@H]1[C@@H](C(=O)O)[C@]1(N)O,11
C#CON[C@@H]1[C@H](C(=O)O)[C@]1(N)O,13